Computed deprotonation enthalpies (isolated molecules, 298.15 K, ±0.5 kcal/mol)

Cc1cc(O)no1

ion formed: atom, deprotonation enthalpy (kcal/mol)
Cc1cc([O-])no1: O, 346.5

N#Cc1cc(CO)no1

N#Cc1cc(C[O-])no1: O, 355.3